Calculated bond strengths of CCC1C2CC12 (isolated molecules, 298.15 K, from a machine-learned potential, ±0.018 eV)

bond: radicals formed | bond dissociation enthalpy (eV)
C-C: [CH3] (methyl radical) + [CH2]C1C2CC12 | 3.755
C-C: [CH2]C (ethyl radical) + [CH]1C2CC12 | 3.900
C-H: C[CH]C1C2CC12 + [H] (hydrogen atom) | 4.185
C-H: CC[C]1C2CC12 + [H] (hydrogen atom) | 4.300
C-H: CCC1C2[CH]C21 + [H] (hydrogen atom) | 4.359
C-H: [CH2]CC1C2CC12 + [H] (hydrogen atom) | 4.398
C-H: CCC1[C]2CC21 + [H] (hydrogen atom) | 4.902